Isomers, computed (isolated molecules, 298.15 K):

C6H9NOS (±1.7 kJ/mol)

isomer: enthalpy above the lowest of these (kJ/mol)
- C=CCS/C=C/C(N)=O: 0
- C=C[C@@H](C=O)S/C=C\N: 82
- C#CCC(=N)C[S@@](C)=O: 209

C6H8BrNO (±0.8 kJ/mol)

- NC(=O)/C=C/[C@@H]1C[C@@H]1Br: 4
- NC(=O)/C=C\[C@@H]1C[C@H]1Br: 1
- NC(=O)/C=C/[C@@H]1C[C@H]1Br: 0
- NC(=O)/C=C\[C@@H]1C[C@@H]1Br: 1

C10H22N2OS (±1 kJ/mol)

- NN[C@@H]1CCCC[C@@H](S)C[C@H]1CCO: 5
- NN[C@@H]1CCCC[C@H](S)C[C@H]1CCO: 0
- NN[C@@H]1CCCC[C@H](S)C[C@@H]1CCO: 0
- NN[C@@H]1CCCC[C@@H](S)C[C@@H]1CCO: 2